# Isomers of C14H23N3O2S2 (calculated, isolated molecules, 298.15 K, machine-learned potential, ±0.3 kcal/mol)

isomer: relative enthalpy (kcal/mol)
- CNc1ccc([C@@H](C)[C@]2(N)CSC[C@H](S(N)(=O)=O)C2)cc1: 0.0
- CNc1ccc([C@@H](C)[C@@]2(N)CSC[C@H](S(N)(=O)=O)C2)cc1: 0.6
- CNc1ccc([C@@H](C)[C@]2(N)CSC[C@@H](S(N)(=O)=O)C2)cc1: 0.7
- CNc1ccc([C@@H](C)[C@@]2(N)CSC[C@@H](S(N)(=O)=O)C2)cc1: 0.9